## Computed conformers of C[C@@H](Sc1nnno1)/C(=N/OCO)P(C)C (isolated molecules, atoms numbered as in the SMILES, hydrogens last, from a machine-learned potential, ±0.4 kJ/mol)

conformer	shape	relative energy (kJ/mol)
1	C1-C2-S3-C4 -82°; C2-S3-C4-N5 -3°; C1-C2-C9-N10 -32°; C9-N10-O11-C12 177°; N10-O11-C12-O13 -74°	0.0
2	C1-C2-S3-C4 -168°; C2-S3-C4-N5 2°; C1-C2-C9-N10 -84°; C9-N10-O11-C12 178°; N10-O11-C12-O13 -71°	0.4
3	C1-C2-S3-C4 -83°; C2-S3-C4-N5 -3°; C1-C2-C9-N10 -31°; C9-N10-O11-C12 -172°; N10-O11-C12-O13 71°	0.9
4	C1-C2-S3-C4 -169°; C2-S3-C4-N5 4°; C1-C2-C9-N10 -75°; C9-N10-O11-C12 176°; N10-O11-C12-O13 71°	4.9
5	C1-C2-S3-C4 -81°; C2-S3-C4-N5 177°; C1-C2-C9-N10 -30°; C9-N10-O11-C12 -163°; N10-O11-C12-O13 75°	10.6